# Computed enthalpies of homolysis of C#CCNc1cccc(N(C)C)c1 (gas phase, 298.15 K, ±0.6 kcal/mol)

{"bond": "C-N", "radicals_formed": "C#C[CH2] + CN(C)c1cccc([NH])c1", "enthalpy_of_homolysis_kcal_per_mol": 59.9}
{"bond": "C-N", "radicals_formed": "C#CCNc1cccc([N]C)c1 + methyl radical ([CH3])", "enthalpy_of_homolysis_kcal_per_mol": 69.2}
{"bond": "C-H", "radicals_formed": "C#C[CH]Nc1cccc(N(C)C)c1 + hydrogen atom ([H])", "enthalpy_of_homolysis_kcal_per_mol": 79.6}
{"bond": "N-H", "radicals_formed": "C#CC[N]c1cccc(N(C)C)c1 + hydrogen atom ([H])", "enthalpy_of_homolysis_kcal_per_mol": 88.7}
{"bond": "C-H", "radicals_formed": "C#CCNc1cccc(N([CH2])C)c1 + hydrogen atom ([H])", "enthalpy_of_homolysis_kcal_per_mol": 89.7}
{"bond": "C-N", "radicals_formed": "C#CCNc1c[c]ccc1 + C[N]C", "enthalpy_of_homolysis_kcal_per_mol": 94.4}
{"bond": "C-N", "radicals_formed": "C#CC[NH] + CN(C)c1c[c]ccc1", "enthalpy_of_homolysis_kcal_per_mol": 100.5}
{"bond": "C-H", "radicals_formed": "C#CCNc1[c]c(N(C)C)ccc1 + hydrogen atom ([H])", "enthalpy_of_homolysis_kcal_per_mol": 111.1}
{"bond": "C-H", "radicals_formed": "C#CCNc1c[c]cc(N(C)C)c1 + hydrogen atom ([H])", "enthalpy_of_homolysis_kcal_per_mol": 112.1}
{"bond": "C-H", "radicals_formed": "C#CCNc1cc[c]c(N(C)C)c1 + hydrogen atom ([H])", "enthalpy_of_homolysis_kcal_per_mol": 112.2}
{"bond": "C-H", "radicals_formed": "C#CCNc1[c]ccc(N(C)C)c1 + hydrogen atom ([H])", "enthalpy_of_homolysis_kcal_per_mol": 113.9}
{"bond": "C-C", "radicals_formed": "[C]#C + [CH2]Nc1cccc(N(C)C)c1", "enthalpy_of_homolysis_kcal_per_mol": 114.0}
{"bond": "C-H", "radicals_formed": "[C]#CCNc1cccc(N(C)C)c1 + hydrogen atom ([H])", "enthalpy_of_homolysis_kcal_per_mol": 132.1}